Computed isomers (isolated molecules, 298.15 K)

C9H15FN2O3S (±0.3 kcal/mol):

{"isomer": "CS(=O)(=O)[C@]1([C@H](F)CCO)CCCN1C#N", "relative_enthalpy_kcal_per_mol": 1.2}
{"isomer": "CS(=O)(=O)[C@]1([C@@H](F)CCO)CCCN1C#N", "relative_enthalpy_kcal_per_mol": 0.0}

C6H11NO3S (±0.2 kcal/mol):

{"isomer": "CS(=O)(=O)/C=C/[C@H](C=O)CN", "relative_enthalpy_kcal_per_mol": 0.0}
{"isomer": "CS(=O)(=O)/C=C\\[C@H](C=O)CN", "relative_enthalpy_kcal_per_mol": 0.0}

C8H13F3O2Si (±0.2 kcal/mol):

{"isomer": "C[Si](C)(C)/C=C\\C(=O)COC(F)(F)F", "relative_enthalpy_kcal_per_mol": 1.0}
{"isomer": "C[Si](C)(C)/C=C/C(=O)COC(F)(F)F", "relative_enthalpy_kcal_per_mol": 0.0}

C7H12N6O3S (±0.3 kcal/mol):

{"isomer": "CC(=O)n1nnc(S(=O)(=O)[C@H]2C[C@@H](N)CN2)n1", "relative_enthalpy_kcal_per_mol": 1.8}
{"isomer": "CC(=O)n1nnc(S(=O)(=O)[C@H]2C[C@H](N)CN2)n1", "relative_enthalpy_kcal_per_mol": 0.0}

C12H15NO3 (±0.7 kcal/mol):

{"isomer": "COc1ccc(C(=O)/C=C/[C@H](O)CN)cc1", "relative_enthalpy_kcal_per_mol": 35.1}
{"isomer": "CN(C)[C@H](O)/C=C/C(=O)Oc1ccccc1", "relative_enthalpy_kcal_per_mol": 31.5}
{"isomer": "COCC[C@H](O)[C@H](O)c1ccc(C#N)cc1", "relative_enthalpy_kcal_per_mol": 26.7}
{"isomer": "CC(=O)C[C@H](O)CC(=O)Cc1ccncc1", "relative_enthalpy_kcal_per_mol": 12.4}
{"isomer": "CC(=O)CCC(=O)C[C@H](O)c1ccncc1", "relative_enthalpy_kcal_per_mol": 11.8}
{"isomer": "CC(=O)CC(=O)C[C@H](O)c1ccc(N)cc1", "relative_enthalpy_kcal_per_mol": 8.7}
{"isomer": "CC(=O)CCC(=O)[C@H](O)c1ccc(N)cc1", "relative_enthalpy_kcal_per_mol": 6.0}
{"isomer": "CC(=O)NCC(=O)C[C@H](O)c1ccccc1", "relative_enthalpy_kcal_per_mol": 0.0}

C11H18O2 (±0.2 kcal/mol):

{"isomer": "CC(C)[C@H](O)/C=C\\C(=O)C1CCC1", "relative_enthalpy_kcal_per_mol": 0.4}
{"isomer": "CC(C)[C@H](O)/C=C/C(=O)C1CCC1", "relative_enthalpy_kcal_per_mol": 0.0}

C12H11NO2 (±0.2 kcal/mol):

{"isomer": "CC(=O)C[C@H]1O[C@@H]1c1ccc(C#N)cc1", "relative_enthalpy_kcal_per_mol": 0.5}
{"isomer": "CC(=O)C[C@H]1O[C@H]1c1ccc(C#N)cc1", "relative_enthalpy_kcal_per_mol": 0.0}

C12H16N4O5 (±0.3 kcal/mol):

{"isomer": "C[C@H](c1cc(C(N)=O)cc2c1[C@@H](NN)OC[C@@H]2O)[N+](=O)[O-]", "relative_enthalpy_kcal_per_mol": 2.1}
{"isomer": "C[C@H](c1cc(C(N)=O)cc2c1[C@@H](NN)OC[C@H]2O)[N+](=O)[O-]", "relative_enthalpy_kcal_per_mol": 1.8}
{"isomer": "C[C@H](c1cc(C(N)=O)cc2c1[C@H](NN)OC[C@@H]2O)[N+](=O)[O-]", "relative_enthalpy_kcal_per_mol": 1.1}
{"isomer": "C[C@H](c1cc(C(N)=O)cc2c1[C@H](NN)OC[C@H]2O)[N+](=O)[O-]", "relative_enthalpy_kcal_per_mol": 0.0}